Computed bond dissociation enthalpies (gas phase, 298.15 K, machine-learned potential, ±0.5 kcal/mol)

C=Cc1cncnc1

{"bond": "C-C", "radicals_formed": "[CH]=C (vinyl radical) + [c]1cncnc1", "bond_dissociation_enthalpy_kcal_per_mol": 117.0}
{"bond": "C-H", "radicals_formed": "[CH]=Cc1cncnc1 + [H] (hydrogen atom)", "bond_dissociation_enthalpy_kcal_per_mol": 111.1}
{"bond": "C-H", "radicals_formed": "C=[C]c1cncnc1 + [H] (hydrogen atom)", "bond_dissociation_enthalpy_kcal_per_mol": 103.5}
{"bond": "C-H", "radicals_formed": "C=Cc1[c]ncnc1 + [H] (hydrogen atom)", "bond_dissociation_enthalpy_kcal_per_mol": 105.4}
{"bond": "C-H", "radicals_formed": "C=Cc1cn[c]nc1 + [H] (hydrogen atom)", "bond_dissociation_enthalpy_kcal_per_mol": 109.3}

C=Cc1ncc(Br)cn1

{"bond": "C-C", "radicals_formed": "[CH]=C (vinyl radical) + Brc1cn[c]nc1", "bond_dissociation_enthalpy_kcal_per_mol": 115.9}
{"bond": "C-Br", "radicals_formed": "C=Cc1nc[c]cn1 + [Br] (bromine atom)", "bond_dissociation_enthalpy_kcal_per_mol": 82.5}
{"bond": "C-H", "radicals_formed": "[CH]=Cc1ncc(Br)cn1 + [H] (hydrogen atom)", "bond_dissociation_enthalpy_kcal_per_mol": 112.6}
{"bond": "C-H", "radicals_formed": "C=[C]c1ncc(Br)cn1 + [H] (hydrogen atom)", "bond_dissociation_enthalpy_kcal_per_mol": 112.6}
{"bond": "C-H", "radicals_formed": "C=Cc1n[c]c(Br)cn1 + [H] (hydrogen atom)", "bond_dissociation_enthalpy_kcal_per_mol": 107.2}

C=Cc1ncc(C(C)C)cn1

{"bond": "C-C", "radicals_formed": "[CH]=C (vinyl radical) + CC(C)c1cn[c]nc1", "bond_dissociation_enthalpy_kcal_per_mol": 115.0}
{"bond": "C-C", "radicals_formed": "C=Cc1nc[c]cn1 + C[CH]C (isopropyl radical)", "bond_dissociation_enthalpy_kcal_per_mol": 103.1}
{"bond": "C-C", "radicals_formed": "C=Cc1ncc([CH]C)cn1 + [CH3] (methyl radical)", "bond_dissociation_enthalpy_kcal_per_mol": 75.8}
{"bond": "C-H", "radicals_formed": "[CH]=Cc1ncc(C(C)C)cn1 + [H] (hydrogen atom)", "bond_dissociation_enthalpy_kcal_per_mol": 112.3}
{"bond": "C-H", "radicals_formed": "C=[C]c1ncc(C(C)C)cn1 + [H] (hydrogen atom)", "bond_dissociation_enthalpy_kcal_per_mol": 112.3}
{"bond": "C-H", "radicals_formed": "C=Cc1n[c]c(C(C)C)cn1 + [H] (hydrogen atom)", "bond_dissociation_enthalpy_kcal_per_mol": 105.9}
{"bond": "C-H", "radicals_formed": "C=Cc1ncc([C](C)C)cn1 + [H] (hydrogen atom)", "bond_dissociation_enthalpy_kcal_per_mol": 85.8}
{"bond": "C-H", "radicals_formed": "[CH2]C(C)c1cnc(C=C)nc1 + [H] (hydrogen atom)", "bond_dissociation_enthalpy_kcal_per_mol": 101.7}